# Conformers (computed, isolated molecules, atoms numbered as in the SMILES, hydrogens last, from a machine-learned potential, ±0.004 eV)

## CO[C@@H]1C[C@H](F)CC1(Cl)Cl

conformer  shape              ΔE (eV)
1          C1-O2-C3-C4 -143°  0.000
2          C1-O2-C3-C4 -173°  0.024
3          C1-O2-C3-C4 -74°   0.071
4          C1-O2-C3-C4 54°    0.116
5          C1-O2-C3-C4 24°    0.167

## CS[C@@H]1CC[C@@H](NC(C)=O)C1=O

conformer  shape                                                   ΔE (eV)
1          C1-S2-C3-C4 -175°; C5-C6-N7-C8 -77°; C6-N7-C8-C9 -174°  0.000
2          C1-S2-C3-C4 179°; C5-C6-N7-C8 68°; C6-N7-C8-C9 173°     0.018
3          C1-S2-C3-C4 -169°; C5-C6-N7-C8 71°; C6-N7-C8-C9 174°    0.063
4          C1-S2-C3-C4 72°; C5-C6-N7-C8 -76°; C6-N7-C8-C9 -172°    0.068
5          C1-S2-C3-C4 180°; C5-C6-N7-C8 -74°; C6-N7-C8-C9 -171°   0.068

## CS[C@@H]1CC[C@H](NC(C)=O)C1=O

conformer  shape                                                 ΔE (eV)
1          C1-S2-C3-C4 -179°; C5-C6-N7-C8 75°; C6-N7-C8-C9 174°  0.000
2          C1-S2-C3-C4 -179°; C5-C6-N7-C8 77°; C6-N7-C8-C9 172°  0.000
3          C1-S2-C3-C4 -70°; C5-C6-N7-C8 77°; C6-N7-C8-C9 173°   0.096
4          C1-S2-C3-C4 62°; C5-C6-N7-C8 77°; C6-N7-C8-C9 173°    0.106